Calculated positions (bohr), displacements from the relaxed shape (bohr), forces (hartree/bohr, ±0.00018) and work on the way back, half of force times distance (hartree), distorted molecules. Atoms in the order of the SMILES, hydrogens last

**C=C(/C=C\c1cccs1)C(=O)O**

20
positions, displacements, forces, work
C -4.226 -0.779 0.073 0.108 -0.047 0.010 -0.0828 0.0450 0.0176 0.0054
C -2.637 -2.055 -1.267 -0.018 0.018 -0.045 0.0733 -0.0384 0.0436 0.0020
C -0.356 -3.193 0.033 -0.035 -0.051 0.111 0.0024 -0.0172 -0.0296 0.0012
C 1.510 -1.858 1.125 0.002 0.020 -0.021 0.0097 -0.0014 0.0125 0.0001
C 1.970 0.895 1.477 0.069 0.081 -0.062 0.0068 -0.0296 0.0108 0.0013
C 4.086 1.720 2.875 0.146 -0.056 0.042 -0.0451 -0.0077 -0.0275 0.0037
C 4.037 4.353 2.926 0.010 -0.100 0.059 0.0512 0.0475 0.0239 0.0014
C 2.141 5.496 1.640 0.091 -0.003 0.056 -0.0109 0.0033 -0.0018 0.0006
S 0.130 3.371 0.402 0.054 0.122 0.050 -0.0009 -0.0219 -0.0055 0.0015
C -3.132 -2.656 -3.806 0.044 -0.043 0.125 -0.0940 0.0269 -0.1057 0.0093
O -4.978 -1.787 -5.031 -0.042 -0.006 0.079 0.0341 -0.0092 0.0356 -0.0007
O -1.662 -4.221 -4.996 -0.203 -0.031 -0.031 0.0700 -0.0162 0.1000 0.0084
H -6.056 -0.162 -0.900 -0.059 -0.136 -0.012 0.0297 -0.0054 0.0158 0.0006
H -4.074 -0.316 2.100 0.009 0.025 0.052 0.0058 -0.0069 -0.0155 0.0005
H -0.034 -5.316 -0.301 0.048 -0.152 -0.024 -0.0078 0.0359 0.0110 0.0030
H 2.995 -3.043 2.013 -0.037 -0.038 0.087 -0.0074 0.0121 -0.0075 0.0004
H 5.358 0.375 3.703 0.020 -0.197 -0.003 0.0056 0.0038 0.0028 0.0003
H 5.515 5.611 3.807 0.036 0.067 0.014 -0.0165 -0.0208 -0.0076 0.0010
H 1.672 7.446 1.337 0.038 -0.026 0.032 0.0068 0.0045 0.0046 -0.0001
H -1.874 -4.616 -6.626 0.108 -0.184 0.070 -0.0300 -0.0044 -0.0775 0.0039

Sum of the work: 0.0439 hartree. Energy above the relaxed shape: 0.0449 hartree

**CC(=O)/C=C/C=C/C=C/S(C)(=O)=O**

25
positions, displacements, forces, work
C 5.703 1.095 9.000 -0.021 -0.092 -0.154 0.0010 0.0152 0.0663 0.0058
C 3.616 -0.523 7.668 -0.126 -0.294 -0.020 0.2141 0.3237 -0.1074 0.0600
O 2.734 -2.031 8.615 0.028 0.066 0.086 -0.1911 -0.3287 0.1811 0.0057
C 2.995 0.712 5.410 -0.120 -0.068 0.265 -0.0118 0.0358 -0.0867 0.0120
C 1.300 -0.206 3.817 -0.042 0.116 0.117 -0.0584 -0.0756 -0.0179 0.0042
C 0.461 0.539 1.263 -0.179 -0.026 0.041 0.0308 0.0543 -0.0337 0.0042
C -1.286 -0.529 -0.384 -0.130 0.028 -0.188 0.0723 0.0195 0.0996 0.0138
C -1.858 0.296 -2.706 -0.016 -0.055 -0.029 0.0153 0.0615 -0.0633 0.0009
C -3.698 -0.757 -4.075 -0.070 -0.041 0.043 0.0095 0.0076 0.0022 0.0004
S -4.286 0.577 -6.926 0.145 -0.041 0.112 -0.2319 -0.1343 0.0013 0.0140
C -3.420 -1.689 -9.037 0.006 -0.011 0.206 -0.0102 -0.0731 -0.0251 0.0022
O -7.252 0.791 -7.124 -0.118 0.046 0.042 0.1095 -0.0044 0.0129 0.0063
O -2.791 2.454 -7.625 0.139 -0.388 -0.218 0.1164 0.1713 -0.0270 0.0222
H 5.907 0.502 11.164 -0.096 0.193 0.179 0.0049 -0.0001 -0.0507 0.0048
H 5.052 3.093 9.363 -0.099 -0.059 -0.031 -0.0017 -0.0168 -0.0155 -0.0008
H 7.494 1.318 8.006 -0.003 0.122 -0.096 0.0002 -0.0075 0.0022 0.0006
H 4.003 2.349 4.710 -0.118 -0.090 0.226 0.0051 0.0030 0.0113 -0.0008
H 0.385 -2.126 4.500 -0.003 -0.153 0.049 0.0142 0.0393 -0.0126 0.0033
H 1.552 2.349 0.382 -0.058 0.134 -0.103 -0.0263 -0.0414 0.0240 0.0032
H -2.142 -2.089 0.288 -0.005 0.113 -0.244 -0.0346 -0.0546 0.0217 0.0056
H -0.698 2.022 -3.406 0.177 0.016 -0.001 -0.0269 -0.0314 0.0056 0.0026
H -4.788 -2.385 -3.543 -0.055 -0.044 0.009 -0.0036 -0.0006 0.0020 -0.0001
H -1.417 -2.178 -9.135 -0.028 -0.291 -0.020 -0.0001 0.0086 0.0111 0.0014
H -4.475 -3.528 -8.783 -0.083 -0.080 0.076 0.0089 0.0209 0.0007 0.0012
H -3.905 -1.041 -10.913 0.062 -0.083 0.178 -0.0057 0.0079 -0.0021 0.0007

Sum of the work: 0.1734 hartree. Energy above the relaxed shape: 0.1696 hartree

**CP(C)COCCN**

22
positions, displacements, forces, work
C -0.211 -3.981 2.740 0.000 0.000 0.000 -0.0030 0.0030 0.0022 0.0000
P -2.984 -3.445 0.728 0.000 0.000 0.000 0.0071 -0.0327 -0.0190 0.0000
C -4.748 -1.162 2.406 -0.265 -0.304 -0.080 0.0919 0.0825 0.0147 0.0253
C -1.490 -1.606 -1.820 0.000 0.000 0.000 -0.0029 0.0042 0.0030 0.0000
O -0.017 0.420 -0.901 0.000 0.000 0.000 0.0001 0.0003 -0.0005 0.0000
C 1.102 1.833 -2.880 0.000 0.000 0.000 -0.0002 0.0004 -0.0001 0.0000
C 2.794 3.794 -1.693 0.000 0.000 0.000 -0.0005 -0.0002 0.0000 0.0000
N 4.857 2.539 -0.366 0.000 0.000 0.000 0.0003 -0.0004 0.0005 0.0000
H -0.827 -4.820 4.516 0.000 0.000 0.000 0.0003 -0.0002 0.0001 0.0000
H 1.065 -5.310 1.818 0.000 0.000 0.000 -0.0017 0.0008 -0.0006 0.0000
H 0.796 -2.230 3.126 0.000 0.000 0.000 0.0001 0.0010 0.0007 0.0000
H -5.236 -1.598 4.252 0.000 0.000 0.000 -0.0193 -0.0176 0.0297 0.0000
H -6.056 -0.106 1.391 0.000 0.000 0.000 -0.0323 0.0068 -0.0187 0.0000
H -3.151 0.659 2.889 0.000 0.000 0.000 -0.0402 -0.0475 -0.0128 0.0000
H -2.997 -0.904 -3.063 0.000 0.000 0.000 0.0004 -0.0001 -0.0002 0.0000
H -0.321 -2.900 -2.942 0.000 0.000 0.000 -0.0006 -0.0007 0.0013 0.0000
H 2.219 0.580 -4.091 0.000 0.000 0.000 0.0001 0.0000 0.0000 0.0000
H -0.371 2.732 -4.027 0.000 0.000 0.000 0.0003 -0.0001 0.0003 0.0000
H 1.632 5.005 -0.480 0.000 0.000 0.000 -0.0001 0.0002 0.0000 0.0000
H 3.582 4.972 -3.188 0.000 0.000 0.000 0.0001 0.0000 -0.0001 0.0000
H 4.125 1.405 0.989 0.000 0.000 0.000 0.0001 0.0003 -0.0003 0.0000
H 5.968 3.819 0.515 0.000 0.000 0.000 -0.0001 -0.0001 -0.0001 0.0000

Sum of the work: 0.0253 hartree. Energy above the relaxed shape: 0.0311 hartree

**C[S@](=O)/C=C\C=C\[S@](C)=O**

20
positions, displacements, forces, work
C 3.204 4.335 -2.448 -0.013 -0.018 0.103 -0.0294 0.0208 -0.0851 0.0044
S -0.027 5.076 -1.862 -0.002 0.036 -0.084 0.0065 -0.0662 0.0360 0.0027
O -0.376 7.731 -1.781 -0.094 -0.093 0.005 -0.0080 0.0706 -0.0066 0.0029
C 0.293 4.202 1.514 0.078 0.047 0.056 -0.0105 -0.0128 -0.0368 0.0017
C -0.368 2.006 2.472 0.152 0.090 0.083 -0.0463 -0.0571 -0.0463 0.0080
C -1.625 -0.168 0.846 -0.133 -0.011 -0.031 0.0325 -0.0038 0.0562 0.0030
C -2.011 -2.541 1.878 -0.030 -0.097 0.044 0.0112 0.0598 -0.0111 0.0033
S -3.202 -4.840 -0.122 0.047 -0.032 0.052 -0.0250 -0.0019 -0.0077 0.0008
C -0.643 -6.904 0.225 0.020 0.084 0.030 -0.0242 -0.0684 -0.0395 0.0037
O -3.215 -3.780 -2.714 -0.096 0.044 0.071 0.0044 -0.0030 0.0033 0.0002
H 4.419 5.306 -1.316 -0.020 -0.129 -0.015 0.0327 0.0259 0.0354 0.0023
H 3.316 2.372 -2.308 -0.222 0.041 0.040 0.0076 -0.0326 0.0013 0.0015
H 3.510 4.993 -4.542 0.020 0.058 -0.041 -0.0024 -0.0156 0.0378 0.0013
H 0.979 5.618 2.688 0.054 -0.053 0.051 0.0139 0.0299 0.0143 0.0001
H -0.333 1.596 4.420 0.012 -0.002 0.015 0.0060 -0.0012 0.0216 -0.0002
H -1.866 0.090 -1.148 -0.039 -0.039 -0.022 -0.0053 0.0020 -0.0067 -0.0001
H -1.711 -2.944 3.870 0.050 -0.011 0.061 -0.0013 -0.0019 -0.0038 0.0001
H -1.192 -8.785 -0.969 -0.082 -0.150 -0.019 0.0144 0.0470 0.0252 0.0044
H 1.052 -6.124 -0.491 0.003 -0.049 -0.012 0.0182 0.0086 -0.0045 0.0002
H -0.573 -7.544 2.133 -0.074 -0.019 -0.041 0.0051 -0.0002 0.0170 0.0005

Sum of the work: 0.0406 hartree. Energy above the relaxed shape: 0.0426 hartree

**O=C=C(Cc1ccncc1)C(F)(F)F**

20
positions, displacements, forces, work
O 2.503 -0.327 4.584 0.085 0.015 0.017 -0.0809 0.0252 -0.0401 0.0036
C 0.525 0.321 3.613 -0.021 0.005 -0.045 0.0931 -0.0273 0.0491 0.0022
C -1.548 1.110 2.533 0.033 0.043 -0.057 -0.0172 0.0026 0.0195 0.0008
C -2.141 0.537 -0.123 0.011 -0.076 0.052 -0.0169 0.0247 -0.0419 0.0021
C 0.088 -0.464 -1.609 -0.014 -0.022 -0.063 -0.0051 0.0276 0.0247 0.0010
C 0.356 -2.985 -1.974 0.001 0.032 0.019 0.0001 -0.0180 -0.0122 0.0004
C 2.441 -3.865 -3.194 -0.086 0.033 -0.010 0.0548 -0.0120 -0.0186 0.0025
N 4.454 -2.351 -3.938 0.039 0.057 -0.001 -0.0320 -0.0451 0.0057 0.0019
C 4.175 0.060 -3.457 0.018 -0.005 0.043 0.0143 0.0083 -0.0094 0.0001
C 2.091 1.070 -2.291 0.028 -0.057 0.034 -0.0165 0.0379 0.0040 0.0012
C -3.475 2.471 4.138 -0.026 0.060 -0.054 0.0132 -0.0286 0.0268 0.0018
F -5.717 1.227 4.177 -0.023 -0.012 -0.026 0.0126 0.0108 -0.0027 0.0002
F -3.878 4.774 3.318 0.015 0.013 -0.029 -0.0055 0.0097 0.0011 0.0000
F -2.663 2.572 6.634 0.009 -0.029 0.046 -0.0104 0.0038 -0.0320 0.0008
H -3.816 -0.675 -0.369 -0.066 0.004 -0.030 0.0084 -0.0018 0.0066 0.0004
H -2.759 2.376 -1.004 -0.049 -0.031 0.020 0.0068 -0.0146 0.0056 -0.0001
H -1.062 -4.287 -1.465 0.047 0.039 -0.039 -0.0160 -0.0118 0.0073 0.0007
H 2.705 -5.924 -3.556 -0.053 -0.027 -0.003 -0.0031 0.0207 0.0024 0.0002
H 5.717 1.217 -4.143 0.017 -0.035 -0.021 -0.0013 0.0052 0.0046 0.0002
H 1.963 3.148 -2.021 -0.008 0.001 -0.002 0.0015 -0.0173 -0.0005 0.0000

Sum of the work: 0.0199 hartree. Energy above the relaxed shape: 0.0204 hartree